## Vibrations (calculated, gas phase, harmonic)

### CC(=O)COc1cnc2occ(Cl)c2c1S(N)(=O)=O, C10H9ClN2O5S

Vibrational wavenumbers, cm⁻¹: 26, 45, 58, 97, 117, 119, 135, 168, 173, 186, 204, 223, 258, 276, 300, 315, 331, 355, 414, 448, 450, 458, 471, 502, 515, 559, 575, 589, 609, 626, 647, 689, 709, 772, 798, 823, 839, 877, 903, 929, 938, 970, 990, 1074, 1096, 1117, 1132, 1172, 1192, 1205, 1217, 1257, 1278, 1312, 1326, 1347, 1384, 1392, 1413, 1416, 1469, 1477, 1487, 1494, 1582, 1588, 1609, 1623, 1787, 3019, 3046, 3087, 3120, 3166, 3190, 3289, 3444, 3642
Zero-point energy: 508.0 kJ/mol
Entropy at 298.15 K (vibrations below 60 cm^-1 counted as 60): 557.6 J/(mol K)
Rotational constants (GHz): 0.581, 0.240, 0.187

### C=COC(=O)Cc1ccc(C#N)cc1, C11H9NO2

Vibrational wavenumbers, cm⁻¹: 6, 19, 50, 73, 102, 139, 161, 202, 260, 312, 406, 410, 414, 450, 464, 548, 555, 617, 655, 698, 717, 726, 796, 837, 854, 860, 885, 892, 966, 976, 986, 991, 1019, 1042, 1124, 1149, 1178, 1200, 1218, 1229, 1283, 1317, 1320, 1334, 1354, 1428, 1446, 1484, 1548, 1615, 1660, 1701, 1811, 2282, 3086, 3149, 3177, 3190, 3190, 3212, 3213, 3238, 3279
Zero-point energy: 457.6 kJ/mol
Entropy at 298.15 K (vibrations below 60 cm^-1 counted as 60): 477.7 J/(mol K)
Rotational constants (GHz): 1.441, 0.328, 0.301

### Oc1nnc2c(n1)CCCC2, C7H9N3O

Vibrational wavenumbers, cm⁻¹: 84, 104, 210, 293, 299, 350, 424, 446, 459, 496, 543, 562, 610, 660, 736, 775, 798, 843, 880, 914, 967, 976, 1026, 1086, 1102, 1116, 1156, 1203, 1211, 1224, 1274, 1292, 1319, 1358, 1375, 1385, 1388, 1434, 1472, 1482, 1496, 1502, 1508, 1592, 1599, 3027, 3032, 3036, 3039, 3095, 3096, 3102, 3104, 3789
Zero-point energy: 426.8 kJ/mol
Entropy at 298.15 K (vibrations below 60 cm^-1 counted as 60): 381.1 J/(mol K)
Rotational constants (GHz): 2.679, 0.831, 0.652

### N#Cc1ccc(C[C@@H](N=O)C(=O)O)cc1, C10H8N2O3

Vibrational wavenumbers, cm⁻¹: 23, 31, 34, 55, 67, 121, 147, 202, 234, 266, 284, 352, 408, 422, 456, 501, 517, 548, 570, 606, 655, 668, 711, 724, 752, 825, 845, 853, 860, 950, 979, 994, 1019, 1042, 1061, 1128, 1157, 1200, 1214, 1221, 1235, 1259, 1310, 1322, 1349, 1361, 1425, 1446, 1488, 1548, 1595, 1613, 1661, 1822, 2281, 3060, 3100, 3124, 3177, 3199, 3210, 3213, 3762
Zero-point energy: 438.2 kJ/mol
Entropy at 298.15 K (vibrations below 60 cm^-1 counted as 60): 497.7 J/(mol K)
Rotational constants (GHz): 1.336, 0.295, 0.270